Calculated heats of reaction (gas phase, 298.15 K, from a machine-learned potential, ±3 kJ/mol):

reaction: type; ΔH (kJ/mol); ΔG (kJ/mol)
CCNc1cc(B(OC(N)=O)OC(=O)O)nc(C#N)c1C(N)=O + C (methane) = CC (ethane) + CNc1cc(B(OC(N)=O)OC(=O)O)nc(C#N)c1C(N)=O: exchange of groups with methane; 15.9; 9.6
CCNc1cc(B(OC(N)=O)OC(=O)O)nc(C#N)c1C(N)=O + CO (methanol) = CCNc1cc(B(OC(N)=O)OC(=O)OC)nc(C#N)c1C(N)=O + O (water): esterification with methanol; -23.1; -17.1
CCNc1cc2ccc(NC)cc2nc1O + ClCl (chlorine) = CNc1ccc2cc(NCCCl)c(O)nc2c1 + Cl (hydrogen chloride): chlorination of a saturated carbon; -117.8; -113.2
CCNc1cc2ccc(NC)cc2nc1O + C (methane) = CC (ethane) + CNc1ccc2cc(NC)c(O)nc2c1: exchange of groups with methane; 18.9; 15.1
CCNc1cccnc1 + O[N+](=O)[O-] (nitric acid) = CCNc1cncc([N+](=O)[O-])c1 + O (water): nitration of the aromatic ring with nitric acid; -124.1; -118.6
CCNc1cccnc1 + ClCl (chlorine) = CCNc1cncc(Cl)c1 + Cl (hydrogen chloride): chlorination of the aromatic ring; -122.1; -120.2
CCNc1nc(Cl)cs1 + O[N+](=O)[O-] (nitric acid) = CCNc1nc(Cl)c([N+](=O)[O-])s1 + O (water): nitration of the aromatic ring with nitric acid; -101.0; -96.1
CCNc1nc(Cl)cs1 + ClCl (chlorine) = CC(Cl)Nc1nc(Cl)cs1 + Cl (hydrogen chloride): chlorination of a saturated carbon; -136.9; -132.5
CCNc1ncco1 + O[N+](=O)[O-] (nitric acid) = CCNc1ncc([N+](=O)[O-])o1 + O (water): nitration of the aromatic ring with nitric acid; -106.8; -102.1
CCNc1ncco1 + ClCl (chlorine) = CCNc1nc(Cl)co1 + Cl (hydrogen chloride): chlorination of the aromatic ring; -113.7; -112.0
CCOB(O)C1c2nncnc2CC1C + ClCl (chlorine) = CC1Cc2ncnnc2C1B(O)OCCCl + Cl (hydrogen chloride): chlorination of a saturated carbon; -84.2; -84.7
CCOB(O)C1c2nncnc2CC1C + ClCl (chlorine) = CCOB(O)C1(Cl)c2nncnc2CC1C + Cl (hydrogen chloride): chlorination of a saturated carbon; -107.5; -106.7
CCOB(O)c1nc(OC2CCCCCCC2)no1 + ClCl (chlorine) = CCOB(O)c1nc(OC2CCCCCCC2Cl)no1 + Cl (hydrogen chloride): chlorination of a saturated carbon; -123.8; -121.1
CCOB(O)c1nc(OC2CCCCCCC2)no1 + ClCl (chlorine) = OB(OCCCl)c1nc(OC2CCCCCCC2)no1 + Cl (hydrogen chloride): chlorination of a saturated carbon; -114.8; -111.1
CCOB(O)c1nnn(C(F)F)c1C=NO + ClCl (chlorine) = CCOB(O)c1nnn(C(F)(F)Cl)c1C=NO + Cl (hydrogen chloride): chlorination of a saturated carbon; -80.5; -76.9
CCOB(O)c1nnn(C(F)F)c1C=NO + C (methane) = CC (ethane) + COB(O)c1nnn(C(F)F)c1C=NO: exchange of groups with methane; 25.6; 19.2
CCOB(OC(C)=NO)c1nsc(Br)n1 + [H][H] (hydrogen) = CCOB(OC(C)NO)c1nsc(Br)n1: hydrogenation of the C=N bond; -45.5; -8.2
CCOC(=O)C1(N)CN1 + ClCl (chlorine) = CC(Cl)OC(=O)C1(N)CN1 + Cl (hydrogen chloride): chlorination of a saturated carbon; -127.0; -123.4
CCOC(=O)C1(N)CN1 + ClCl (chlorine) = NC1(C(=O)OCCCl)CN1 + Cl (hydrogen chloride): chlorination of a saturated carbon; -111.9; -108.5
CCOC(=O)C1CCCC1 + C (methane) = CC1CCCC1 (methylcyclopentane) + CCOC=O: exchange of groups with methane; 39.8; 28.2
CCOC(=O)C1CCCC1 + ClCl (chlorine) = CC(Cl)OC(=O)C1CCCC1 + Cl (hydrogen chloride): chlorination of a saturated carbon; -131.2; -128.1